## Acidities of C#CC1C=CC(F)C=C1, computed (isolated molecules, 298.15 K, ±0.02 eV)

ion formed	atom	deprotonation enthalpy (eV)
[C-]#CC1C=CC(F)C=C1	C	16.142